Calculated electron affinities of radicals (gas phase, 298.15 K, machine-learned potential, ±2 kJ/mol)

radical	anion	electron affinity (kJ/mol)
C=C[C](SC#N)C(N)=O	C=C[C-](SC#N)C(N)=O	255.0
C=CC(SC#N)C([NH])=O	C=CC(SC#N)C([NH-])=O	365.0